Geometry and vibrations (calculated, gas phase, Å, at the energy minimum)

CC(C)[C@@H](Cc1ccc(F)cc1)C(=O)O, C12H15FO2

Harmonic vibrations (cm^-1): 30, 43, 52, 61, 68, 147, 158, 203, 232, 234, 260, 321, 337, 356, 415, 421, 425, 433, 479, 513, 550, 630, 642, 650, 727, 757, 774, 822, 830, 852, 856, 890, 935, 950, 956, 977, 978, 1023, 1035, 1063, 1110, 1139, 1155, 1170, 1178, 1201, 1219, 1237, 1265, 1278, 1312, 1320, 1337, 1356, 1364, 1376, 1409, 1426, 1429, 1451, 1490, 1493, 1504, 1512, 1522, 1553, 1644, 1660, 1805, 3029, 3030, 3037, 3054, 3061, 3102, 3108, 3111, 3116, 3126, 3174, 3189, 3215, 3216, 3756
Zero-point energy: 6.777 eV
Entropy at 298.15 K (vibrations below 60 cm^-1 counted as 60): 512.2 J/(mol K)
Rotational constants (GHz): 1.261, 0.312, 0.286

30
CC(C)[C@@H](Cc1ccc(F)cc1)C(=O)O C12H15FO2
C 0.622 0.399 0.560
C -1.229 -0.395 -2.223
H -2.940 -3.378 -0.464
C -2.458 -2.537 -0.939
H 1.340 2.403 0.658
H 0.862 2.748 3.108
C -1.726 -1.453 -2.977
H -1.650 -1.468 -4.054
H 0.537 -0.473 1.212
H -0.666 1.635 -0.632
H 2.582 -1.344 -1.273
O 2.035 -1.208 -0.488
H -0.744 0.433 -2.722
C -1.339 -0.386 -0.833
C 0.364 1.976 2.522
H 3.074 2.011 2.412
H -2.053 -1.477 0.872
C -0.761 0.739 -0.017
C -2.330 -2.506 -2.316
H 2.584 0.320 2.513
C 1.245 1.561 1.350
F -2.813 -3.534 -3.035
H -0.596 2.374 2.201
H 0.179 1.126 3.182
C 1.532 0.036 -0.589
H 3.313 0.944 1.033
O 1.794 0.768 -1.511
H -1.435 0.970 0.807
C -1.958 -1.468 -0.206
C 2.636 1.186 1.851

CC(=O)Nc1nc(O)c[nH]1, C5H7N3O2

Harmonic vibrations (cm^-1): 33, 78, 101, 168, 265, 312, 314, 356, 359, 474, 515, 581, 615, 639, 661, 706, 712, 734, 810, 965, 1013, 1031, 1053, 1061, 1110, 1184, 1255, 1303, 1328, 1408, 1430, 1461, 1480, 1504, 1577, 1640, 1671, 1736, 3062, 3148, 3152, 3308, 3620, 3656, 3836
Zero-point energy: 3.560 eV
Entropy at 298.15 K (vibrations below 60 cm^-1 counted as 60): 401.2 J/(mol K)
Rotational constants (GHz): 4.607, 0.715, 0.622

17
CC(=O)Nc1nc(O)c[nH]1 C5H7N3O2
N -0.918 -0.183 -1.131
H -0.062 -1.607 3.481
H 0.996 -0.192 3.314
N 0.431 0.036 0.852
H 1.992 1.422 -3.364
C 0.212 0.186 -0.510
H 1.331 0.344 1.172
C -0.469 -0.491 1.732
N 1.107 0.702 -1.325
O -1.573 -0.875 1.380
H -0.707 0.001 3.776
H -1.505 -0.072 -3.216
C -0.752 0.118 -2.478
C -0.012 -0.568 3.163
O 1.129 1.113 -3.653
C 0.499 0.657 -2.549
H -1.700 -0.591 -0.645

c1nn[nH]c1/N=N/[C@@H]1CCC[C@@H]2OCC[C@H]21, C10H15N5O

Harmonic vibrations (cm^-1): 24, 47, 62, 73, 121, 135, 177, 225, 255, 297, 319, 373, 392, 426, 467, 484, 534, 596, 607, 626, 690, 693, 731, 804, 826, 863, 868, 877, 882, 913, 951, 982, 984, 1013, 1017, 1051, 1068, 1078, 1084, 1099, 1132, 1137, 1140, 1158, 1177, 1187, 1216, 1226, 1234, 1253, 1276, 1285, 1300, 1313, 1332, 1345, 1350, 1368, 1370, 1378, 1379, 1395, 1416, 1428, 1465, 1494, 1496, 1504, 1508, 1535, 1546, 1596, 2931, 3023, 3031, 3033, 3039, 3044, 3046, 3059, 3088, 3093, 3100, 3103, 3124, 3288, 3660
Zero-point energy: 7.086 eV
Entropy at 298.15 K (vibrations below 60 cm^-1 counted as 60): 489.6 J/(mol K)
Rotational constants (GHz): 1.208, 0.249, 0.221

31
c1nn[nH]c1/N=N/[C@@H]1CCC[C@@H]2OCC[C@H]21 C10H15N5O
C 1.968 -0.161 -0.281
H 0.595 0.277 1.351
N -0.145 2.273 0.458
H -2.739 -2.874 -0.377
N 0.070 1.354 -0.363
C 0.203 -2.315 0.481
H 1.919 -3.605 0.308
C -0.961 4.647 0.401
H 2.650 0.636 0.018
C 0.568 0.135 0.266
C 1.541 -2.672 -0.110
H -2.471 -0.505 -0.211
N -0.862 3.600 -1.472
C -0.340 -1.023 -0.100
H 0.317 -2.192 1.570
C 2.500 -1.516 0.196
H 1.913 -0.148 -1.373
H -0.339 -1.131 -1.189
N -1.379 5.472 -0.594
O -0.821 -3.253 0.216
C -2.069 -2.574 0.426
H 1.432 -2.808 -1.188
N -1.317 4.829 -1.730
H -2.499 -2.890 1.378
H 2.668 -1.473 1.276
H -0.729 2.927 -2.207
H 3.470 -1.701 -0.263
H -1.820 -0.645 1.423
C -0.624 3.436 -0.152
H -0.926 4.957 1.429
C -1.773 -1.058 0.414

c1nn[nH]c1/N=N/[C@@H]1CCC[C@H]2OCC[C@@H]12, C10H15N5O

Harmonic vibrations (cm^-1): 29, 49, 58, 64, 119, 127, 166, 218, 251, 310, 345, 353, 381, 435, 469, 492, 576, 610, 626, 692, 708, 723, 732, 805, 817, 839, 864, 878, 902, 909, 935, 960, 981, 983, 1026, 1054, 1068, 1070, 1078, 1082, 1103, 1110, 1134, 1140, 1159, 1211, 1217, 1222, 1237, 1251, 1270, 1291, 1302, 1322, 1326, 1338, 1356, 1368, 1377, 1386, 1394, 1395, 1405, 1416, 1465, 1480, 1496, 1502, 1504, 1538, 1545, 1595, 2970, 3027, 3036, 3039, 3042, 3048, 3065, 3076, 3085, 3090, 3091, 3099, 3121, 3288, 3662
Zero-point energy: 7.091 eV
Entropy at 298.15 K (vibrations below 60 cm^-1 counted as 60): 490.2 J/(mol K)
Rotational constants (GHz): 1.300, 0.259, 0.235

31
c1nn[nH]c1/N=N/[C@@H]1CCC[C@H]2OCC[C@@H]12 C10H15N5O
O -1.723 2.041 -1.143
H 1.722 1.299 1.209
H 0.977 2.543 -1.485
C 1.149 2.613 -0.410
C 1.336 -4.413 -0.515
N 0.822 -1.956 -0.439
N 1.694 -5.327 0.425
C -2.454 0.820 -1.282
H -0.809 0.522 1.614
H 2.455 0.884 -0.338
H 1.213 -4.670 -1.550
H -2.160 0.368 -2.228
C -2.093 -0.059 -0.069
C 1.539 1.243 0.132
H 1.456 -2.792 2.163
H 0.095 3.306 1.333
H -1.860 -1.083 -0.357
C -0.895 0.674 0.537
N 1.768 -4.732 1.587
C -0.113 3.118 0.276
H -3.523 1.034 -1.316
H 0.265 0.146 -1.211
N 0.794 -1.048 0.421
C -1.249 2.120 0.197
C 0.415 0.250 -0.133
H 1.964 3.321 -0.257
N 1.461 -3.446 1.400
C 1.182 -3.195 0.101
H -2.066 2.443 0.855
H -0.446 4.060 -0.161
H -2.915 -0.087 0.644

O=C(CCCl)SCOC(F)(F)F, C5H6ClF3O2S

Harmonic vibrations (cm^-1): 24, 34, 35, 71, 91, 100, 127, 196, 243, 298, 304, 377, 442, 487, 499, 516, 597, 635, 668, 711, 743, 773, 841, 852, 950, 1011, 1016, 1082, 1096, 1162, 1209, 1229, 1281, 1301, 1308, 1326, 1367, 1380, 1465, 1484, 1501, 1763, 3057, 3094, 3101, 3111, 3174, 3180
Zero-point energy: 3.181 eV
Entropy at 298.15 K (vibrations below 60 cm^-1 counted as 60): 484.1 J/(mol K)
Rotational constants (GHz): 1.545, 0.281, 0.262

18
O=C(CCCl)SCOC(F)(F)F C5H6ClF3O2S
C 0.170 -0.322 -0.676
O -2.281 0.971 1.642
F -0.162 0.630 2.257
C -2.152 0.809 0.232
F -1.557 1.623 3.559
H -3.161 0.884 -0.153
H 0.503 -2.121 -1.773
H -1.510 1.574 -0.201
F -0.802 2.627 1.808
Cl 3.349 -2.492 -2.010
H 1.153 -2.124 -0.147
C -1.210 1.455 2.297
C 1.030 -1.508 -1.040
H 2.271 -0.456 -2.465
C 2.375 -1.064 -1.572
S -1.505 -0.797 -0.257
O 0.557 0.817 -0.673
H 2.932 -0.505 -0.828